## Calculated effects of one substituent (isolated molecules, 298.15 K, ±0.6 kcal/mol)

### Bond dissociation enthalpy

substituent,molecule,product,bond dissociation enthalpy (kcal/mol)
dimethylamino,CN(C)c1ccc2cccc(CO)c2c1,CN(C)c1ccc2cc[c]c(CO)c2c1 + [H],112.5
methoxy,COc1ccc2cccc(CO)c2c1,COc1ccc2cc[c]c(CO)c2c1 + [H],112.6
mercapto,OCc1cccc2ccc(S)cc12,OCc1[c]ccc2ccc(S)cc12 + [H],112.6
phenyl,OCc1cccc2ccc(-c3ccccc3)cc12,OCc1[c]ccc2ccc(-c3ccccc3)cc12 + [H],112.6
fluoro,OCc1cccc2ccc(F)cc12,OCc1[c]ccc2ccc(F)cc12 + [H],112.7

substituent,molecule,product,bond dissociation enthalpy (kcal/mol)
acetyl,CC(=O)OC1CCN(C(C)=O)C1,CC(=O)OC1C[CH]N(C(C)=O)C1 + [H],91.4
ethynyl,C#CN1CCC(OC(C)=O)C1,C#CN1[CH]CC(OC(C)=O)C1 + [H],92.2
benzyl,CC(=O)OC1CCN(Cc2ccccc2)C1,CC(=O)OC1C[CH]N(Cc2ccccc2)C1 + [H],92.7
cyclopropyl,CC(=O)OC1CCN(C2CC2)C1,CC(=O)OC1C[CH]N(C2CC2)C1 + [H],92.8
acetoxy,CC(=O)OC1CCN(OC(C)=O)C1,CC(=O)OC1C[CH]N(OC(C)=O)C1 + [H],93.4

### Proton affinity

substituent,molecule,product,proton affinity (kcal/mol)
fluoro,CCC(=O)C(=O)F,CCC(=[OH+])C(=O)F,176.1
H,CCC(=O)C=O,CCC(=[OH+])C=O,184.1
4-(trifluoromethyl)phenyl,CCC(=O)C(=O)c1ccc(C(F)(F)F)cc1,CCC(=[OH+])C(=O)c1ccc(C(F)(F)F)cc1,191.2
methylthio,CCC(=O)C(=O)SC,CCC(=[OH+])C(=O)SC,193.3
trimethylsilyl,CCC(=O)C(=O)[Si](C)(C)C,CCC(=[OH+])C(=O)[Si](C)(C)C,198.3